**Effects of one substituent, calculated (gas phase, 298.15 K, ±0.02 eV)**

**Bond dissociation enthalpy**

substituent: molecule | product | bond dissociation enthalpy (eV)
- silyl: O=CC([SiH3])Cc1ccco1 | O=CC([SiH3])[CH]c1ccco1 + [H] | 3.610
- formyl: O=CC(C=O)Cc1ccco1 | O=CC([CH]c1ccco1)C=O + [H] | 3.652
- isopropyl: CC(C)C(C=O)Cc1ccco1 | CC(C)C([CH]c1ccco1)C=O + [H] | 3.659
- methylthio: CSC(C=O)Cc1ccco1 | CSC([CH]c1ccco1)C=O + [H] | 3.661
- H: O=CCCc1ccco1 | O=CC[CH]c1ccco1 + [H] | 3.687
- 2-oxopropyl: CC(=O)CC(C=O)Cc1ccco1 | CC(=O)CC([CH]c1ccco1)C=O + [H] | 3.726
- allyl: C=CCC(C=O)Cc1ccco1 | C=CCC([CH]c1ccco1)C=O + [H] | 3.742
- 2-furyl: O=CC(Cc1ccco1)c1ccco1 | O=CC([CH]c1ccco1)c1ccco1 + [H] | 3.761

**Deprotonation enthalpy**

substituent: molecule | product | deprotonation enthalpy (eV)
- nitro: O=[N+]([O-])C1CCN([N+](=O)[O-])C1 | O=[N+]([O-])[C-]1CCN([N+](=O)[O-])C1 | 14.780
- formyl: O=CC1CCN([N+](=O)[O-])C1 | O=C[C-]1CCN([N+](=O)[O-])C1 | 15.106
- acetyl: CC(=O)C1CCN([N+](=O)[O-])C1 | CC(=O)[C-]1CCN([N+](=O)[O-])C1 | 15.243
- carboxy: O=C(O)C1CCN([N+](=O)[O-])C1 | O=C(O)[C-]1CCN([N+](=O)[O-])C1 | 15.276
- methylsulfonyl: CS(=O)(=O)C1CCN([N+](=O)[O-])C1 | CS(=O)(=O)[C-]1CCN([N+](=O)[O-])C1 | 15.279
- methoxycarbonyl: COC(=O)C1CCN([N+](=O)[O-])C1 | COC(=O)[C-]1CCN([N+](=O)[O-])C1 | 15.422
- cyano: N#CC1CCN([N+](=O)[O-])C1 | N#C[C-]1CCN([N+](=O)[O-])C1 | 15.497
- carbamoyl: NC(=O)C1CCN([N+](=O)[O-])C1 | NC(=O)[C-]1CCN([N+](=O)[O-])C1 | 15.575

**Proton affinity**

substituent: molecule | product | proton affinity (eV)
- nitro: O=C(O)c1nc([N+](=O)[O-])c[nH]1 | O=C(O)c1[nH]cc([N+](=O)[O-])[nH+]1 | 8.840
- methylsulfonyl: CS(=O)(=O)c1c[nH]c(C(=O)O)n1 | CS(=O)(=O)c1c[nH]c(C(=O)O)[nH+]1 | 9.134
- chloro: O=C(O)c1nc(Cl)c[nH]1 | O=C(O)c1[nH]cc(Cl)[nH+]1 | 9.223
- carboxy: O=C(O)c1c[nH]c(C(=O)O)n1 | O=C(O)c1c[nH]c(C(=O)O)[nH+]1 | 9.348
- H: O=C(O)c1ncc[nH]1 | O=C(O)c1[nH]cc[nH+]1 | 9.463
- methoxycarbonyl: COC(=O)c1c[nH]c(C(=O)O)n1 | COC(=O)c1c[nH]c(C(=O)O)[nH+]1 | 9.480
- acetoxy: CC(=O)Oc1c[nH]c(C(=O)O)n1 | CC(=O)Oc1c[nH]c(C(=O)O)[nH+]1 | 9.495
- methoxy: COc1c[nH]c(C(=O)O)n1 | COc1c[nH]c(C(=O)O)[nH+]1 | 9.547
- amino: Nc1c[nH]c(C(=O)O)n1 | Nc1c[nH]c(C(=O)O)[nH+]1 | 9.593
- dimethylamino: CN(C)c1c[nH]c(C(=O)O)n1 | CN(C)c1c[nH]c(C(=O)O)[nH+]1 | 9.755
- benzyl: O=C(O)c1nc(Cc2ccccc2)c[nH]1 | O=C(O)c1[nH]cc(Cc2ccccc2)[nH+]1 | 9.762
- aminomethyl: NCc1c[nH]c(C(=O)O)n1 | NCc1c[nH]c(C(=O)O)[nH+]1 | 9.814